# Reaction energies, computed (isolated molecules, 298.15 K, machine-learned potential, ±2 kJ/mol)

reaction: type, reaction enthalpy (kJ/mol), Gibbs energy of reaction (kJ/mol)
- OCN=CCC1CC1 + hydrogen ([H][H]) -> OCNCCC1CC1: hydrogenation of the C=N bond, -90.9, -53.2
- OCN=CCC1CC1 + hydrogen ([H][H]) -> CCCCC=NCO: opening of the three-membered ring with hydrogen, -151.6, -119.5
- OCN=CCC1CC1 + methane (C) -> methylcyclopropane (CC1CC1) + CC=NCO: exchange of groups with methane, 9.9, 1.6
- OCN=CCC1CC1 + methane (C) -> C=NCO + ethylcyclopropane (CCC1CC1): exchange of groups with methane, 34.9, 27.5
- OCN=CCC1CC1 -> O=CN=CCC1CC1 + hydrogen ([H][H]): loss of hydrogen from the alcohol, 57.4, 21.1
- OCN=CCC1CC1 + hydrogen ([H][H]) -> CC(C)CC=NCO: opening of the three-membered ring with hydrogen, -159.3, -126.1
- OCN=CCC1CC1 + chlorine (ClCl) -> OCN=CC(Cl)C1CC1 + hydrogen chloride (Cl): chlorination of a saturated carbon, -125.1, -123.0
- OCN=CCC1CC1 + chlorine (ClCl) -> OCN=CCC1CC1Cl + hydrogen chloride (Cl): chlorination of a saturated carbon, -117.1, -115.4
- OCN=CCF + methane (C) -> CC=NCO + fluoromethane (CF): exchange of groups with methane, 9.4, 5.7
- OCN=CCF + methane (C) -> C=NCO + CCF: exchange of groups with methane, 19.5, 13.7
- OCN=CCF + chlorine (ClCl) -> OC(Cl)N=CCF + hydrogen chloride (Cl): chlorination of a saturated carbon, -140.4, -136.7
- OCN=CCF + chlorine (ClCl) -> OCN=CC(F)Cl + hydrogen chloride (Cl): chlorination of a saturated carbon, -127.5, -124.9
- OCN=CCF -> O=CN=CCF + hydrogen ([H][H]): loss of hydrogen from the alcohol, 56.7, 21.0
- OCN=CCF + hydrogen ([H][H]) -> OCNCCF: hydrogenation of the C=N bond, -108.5, -67.1
- OCN=CCS + hydrogen ([H][H]) -> OCNCCS: hydrogenation of the C=N bond, -95.2, -57.2
- OCN=CCS + methane (C) -> CC=NCO + methanethiol (CS): exchange of groups with methane, 11.8, 3.3
- OCN=CCS + chlorine (ClCl) -> OCN=CC(S)Cl + hydrogen chloride (Cl): chlorination of a saturated carbon, -110.8, -109.7
- OCN=CCS -> O=CN=CCS + hydrogen ([H][H]): loss of hydrogen from the alcohol, 57.1, 23.9
- OCN=CCS + methane (C) -> C=NCO + CCS: exchange of groups with methane, 34.0, 26.5
- OCN=CCS + chlorine (ClCl) -> OC(Cl)N=CCS + hydrogen chloride (Cl): chlorination of a saturated carbon, -142.0, -138.6
- SCC=NCBr + hydrogen ([H][H]) -> SCCNCBr: hydrogenation of the C=N bond, -112.4, -75.2
- SCC=NCBr + methane (C) -> CC=NCBr + methanethiol (CS): exchange of groups with methane, 11.9, 2.4
- SCC=NCBr + ammonia (N) -> NCN=CCS + hydrogen bromide (Br): exchange of bromine for amino, 4.4, 6.3
- SCC=NCBr + methane (C) -> C=NCBr + CCS: exchange of groups with methane, 36.0, 27.6
- SCC=NCBr + chlorine (ClCl) -> SCC=NC(Cl)Br + hydrogen chloride (Cl): chlorination of a saturated carbon, -116.2, -113.0
- SCC=NCBr + hydrogen chloride (Cl) -> SCC=NCCl + hydrogen bromide (Br): exchange of bromine for chlorine, 9.1, 8.6
- SCC=NCBr + chlorine (ClCl) -> SC(Cl)C=NCBr + hydrogen chloride (Cl): chlorination of a saturated carbon, -107.5, -105.6